Deprotonation enthalpies, computed (isolated molecules, 298.15 K, ±0.6 kcal/mol)

**Nc1cccc(S(=O)(=O)NCC2CC2)c1**

ion formed,atom,deprotonation enthalpy (kcal/mol)
Nc1cccc(S(=O)(=O)[N-]CC2CC2)c1,N,344.3
[NH-]c1cccc(S(=O)(=O)NCC2CC2)c1,N,353.1

**Nc1cccc(S(=O)(=O)NCC=O)c1**

ion formed,atom,deprotonation enthalpy (kcal/mol)
Nc1cccc(S(=O)(=O)[N-]CC=O)c1,N,337.6
Nc1cccc(S(=O)(=O)N[CH-]C=O)c1,C,339.0
[NH-]c1cccc(S(=O)(=O)NCC=O)c1,N,352.0

**Nc1cccc(S(=O)(=O)NCF)c1**

ion formed,atom,deprotonation enthalpy (kcal/mol)
Nc1cccc(S(=O)(=O)[N-]CF)c1,N,336.9
[NH-]c1cccc(S(=O)(=O)NCF)c1,N,353.0

**Nc1cccc(S(=O)(=O)NC[N+](=O)[O-])c1**

ion formed,atom,deprotonation enthalpy (kcal/mol)
Nc1cccc(S(=O)(=O)[N-]C[N+](=O)[O-])c1,N,331.0
Nc1cccc(S(=O)(=O)N[CH-][N+](=O)[O-])c1,C,336.5
[NH-]c1cccc(S(=O)(=O)NC[N+](=O)[O-])c1,N,351.5

**Nc1cccc(S(=O)(=O)NCc2ccccc2)c1**

ion formed,atom,deprotonation enthalpy (kcal/mol)
Nc1cccc(S(=O)(=O)[N-]Cc2ccccc2)c1,N,341.1
[NH-]c1cccc(S(=O)(=O)NCc2ccccc2)c1,N,353.5

**O=C(O)CNS(=O)(=O)c1cccc(Br)c1**

ion formed,atom,deprotonation enthalpy (kcal/mol)
O=C([O-])CNS(=O)(=O)c1cccc(Br)c1,O,323.8
O=C(O)C[N-]S(=O)(=O)c1cccc(Br)c1,N,324.2
O=C(O)[CH-]NS(=O)(=O)c1cccc(Br)c1,C,345.4

**O=C(O)CNS(=O)(=O)c1cccc(C(=O)O)c1**

ion formed,atom,deprotonation enthalpy (kcal/mol)
O=C([O-])CNS(=O)(=O)c1cccc(C(=O)O)c1,O,322.2
O=C(O)C[N-]S(=O)(=O)c1cccc(C(=O)O)c1,N,325.1
O=C(O)CNS(=O)(=O)c1cccc(C(=O)[O-])c1,O,328.8
O=C(O)[CH-]NS(=O)(=O)c1cccc(C(=O)O)c1,C,344.6

**O=C(O)CNS(=O)(=O)c1cccc(C(F)(F)F)c1**

ion formed,atom,deprotonation enthalpy (kcal/mol)
O=C([O-])CNS(=O)(=O)c1cccc(C(F)(F)F)c1,O,321.1
O=C(O)C[N-]S(=O)(=O)c1cccc(C(F)(F)F)c1,N,324.7
O=C(O)[CH-]NS(=O)(=O)c1cccc(C(F)(F)F)c1,C,343.5